Conformers of CN(C)c1ccc(/N=C\[C@]2(/C=N\O)CCCCO2)cc1, computed (gas phase, atoms numbered as in the SMILES, hydrogens last, ±0.004 eV)

conformer: shape | energy above the lowest (eV)
1: C1-N2-C4-C5 -162°; C6-C7-N8-C9 -96°; N8-C9-C10-C11 -64°; C9-C10-C11-N12 -58°; C11-N12-O13-H31 177°; C9 on C10 equatorial; C11 on C10 axial | 0.000
2: C1-N2-C4-C5 -161°; C6-C7-N8-C9 72°; N8-C9-C10-C11 -77°; C9-C10-C11-N12 -56°; C11-N12-O13-H31 176°; C9 on C10 equatorial; C11 on C10 axial | 0.001
3: C1-N2-C4-C5 -161°; C6-C7-N8-C9 91°; N8-C9-C10-C11 -63°; C9-C10-C11-N12 -58°; C11-N12-O13-H31 177°; C9 on C10 equatorial; C11 on C10 axial | 0.004
4: C1-N2-C4-C5 163°; C6-C7-N8-C9 -116°; N8-C9-C10-C11 175°; C9-C10-C11-N12 -59°; C11-N12-O13-H31 177°; C9 on C10 equatorial; C11 on C10 axial | 0.044